Calculated reaction enthalpies from bond strengths (gas phase, 298.15 K, bond dissociation enthalpies in kJ/mol, from a machine-learned potential, ±2 kJ/mol)

COc1ccno1 + hydrogen peroxide, OO → methyl hydroperoxide, COO + Oc1ccno1: ΔH -14 kJ/mol
  broken: O-C in COc1ccno1 456, O-O in hydrogen peroxide, OO 210
  formed: O-O in methyl hydroperoxide, COO 184, C-O in Oc1ccno1 496